Calculated vibrations (isolated molecules, harmonic):

C=Cc1cccc(C(N)=O)n1, C8H8N2O:

Frequencies (harmonic, cm-1): 50, 84, 147, 155, 208, 260, 270, 375, 434, 457, 482, 485, 594, 620, 625, 670, 715, 763, 788, 855, 896, 941, 952, 1011, 1012, 1019, 1068, 1094, 1109, 1169, 1195, 1242, 1286, 1329, 1395, 1448, 1463, 1495, 1597, 1617, 1632, 1686, 1765, 3161, 3173, 3191, 3206, 3230, 3259, 3601, 3749
Zero-point energy: 93.0 kcal/mol
Entropy at 298.15 K (vibrations below 60 cm^-1 counted as 60): 408.8 J/(mol K)
Rotational constants (GHz): 1.839, 0.878, 0.594

Cc1cc(/C=N/[C@]2(O)CCCCOC2)co1, C12H17NO3:

Frequencies (harmonic, cm-1): 35, 48, 55, 111, 114, 146, 165, 210, 219, 225, 278, 313, 326, 332, 378, 386, 426, 454, 462, 519, 535, 559, 617, 621, 656, 693, 751, 785, 802, 834, 838, 849, 909, 925, 932, 958, 974, 1000, 1004, 1019, 1037, 1070, 1070, 1078, 1100, 1144, 1163, 1182, 1188, 1207, 1227, 1235, 1260, 1294, 1303, 1311, 1322, 1349, 1372, 1373, 1387, 1399, 1418, 1421, 1424, 1433, 1480, 1485, 1490, 1497, 1501, 1507, 1518, 1600, 1657, 1702, 3013, 3036, 3038, 3042, 3047, 3052, 3073, 3084, 3095, 3099, 3105, 3113, 3113, 3146, 3271, 3277, 3765
Zero-point energy: 175.9 kcal/mol
Entropy at 298.15 K (vibrations below 60 cm^-1 counted as 60): 511.7 J/(mol K)
Rotational constants (GHz): 1.554, 0.201, 0.196

Cc1cc(/C=N\[C@]2(O)CCCCOC2)co1, C12H17NO3:

Frequencies (harmonic, cm-1): 36, 67, 84, 112, 134, 148, 159, 187, 224, 254, 260, 275, 312, 324, 368, 380, 415, 453, 464, 509, 539, 562, 606, 634, 662, 700, 736, 794, 816, 834, 846, 875, 888, 920, 941, 947, 962, 970, 1006, 1021, 1028, 1043, 1070, 1091, 1107, 1150, 1155, 1170, 1190, 1194, 1243, 1254, 1260, 1291, 1312, 1314, 1345, 1362, 1372, 1379, 1389, 1408, 1416, 1423, 1427, 1463, 1478, 1485, 1486, 1496, 1501, 1502, 1514, 1584, 1659, 1694, 3018, 3026, 3041, 3048, 3048, 3051, 3071, 3088, 3089, 3092, 3104, 3115, 3115, 3147, 3252, 3260, 3808
Zero-point energy: 175.9 kcal/mol
Entropy at 298.15 K (vibrations below 60 cm^-1 counted as 60): 507.1 J/(mol K)
Rotational constants (GHz): 0.981, 0.327, 0.282

O=[N+]([O-])/C(=C/Oc1ccccc1)C1CC1, C11H11NO3:

Frequencies (harmonic, cm-1): 30, 39, 53, 70, 77, 148, 176, 219, 282, 298, 314, 385, 419, 471, 491, 518, 560, 588, 623, 703, 745, 757, 771, 785, 828, 838, 840, 854, 916, 937, 944, 958, 984, 1004, 1019, 1044, 1064, 1074, 1090, 1100, 1124, 1139, 1172, 1187, 1201, 1208, 1230, 1276, 1324, 1344, 1355, 1378, 1442, 1477, 1493, 1518, 1530, 1577, 1642, 1648, 1729, 3152, 3160, 3174, 3189, 3195, 3203, 3211, 3213, 3217, 3241, 3255
Zero-point energy: 127.5 kcal/mol
Entropy at 298.15 K (vibrations below 60 cm^-1 counted as 60): 485.5 J/(mol K)
Rotational constants (GHz): 1.259, 0.310, 0.271